## Enthalpies of homolysis (calculated, gas phase, 298.15 K, from a machine-learned potential, ±0.6 kcal/mol)

### CCOC(Oc1nccc(Cl)n1)c1c(F)ccc(F)c1O

bond: radicals formed | enthalpy of homolysis (kcal/mol)
C-C: [CH3] (methyl radical) + [CH2]OC(Oc1nccc(Cl)n1)c1c(F)ccc(F)c1O | 90.5
C-O: [CH2]C (ethyl radical) + [O]C(Oc1nccc(Cl)n1)c1c(F)ccc(F)c1O | 87.6
C-O: CC[O] + Oc1c(F)ccc(F)c1[CH]Oc1nccc(Cl)n1 | 78.6
C-O: CCO[CH]c1c(F)ccc(F)c1O + [O]c1nccc(Cl)n1 | 71.1
C-O: CCOC([O])c1c(F)ccc(F)c1O + Clc1ccn[c]n1 | 106.1
C-Cl: CCOC(Oc1n[c]ccn1)c1c(F)ccc(F)c1O + [Cl] (chlorine atom) | 92.1
C-C: CCO[CH]Oc1nccc(Cl)n1 + Oc1[c]c(F)ccc1F | 106.5
C-F: CCOC(Oc1nccc(Cl)n1)c1[c]ccc(F)c1O + [F] (fluorine atom) | 125.9
C-F: CCOC(Oc1nccc(Cl)n1)c1c(O)[c]ccc1F + [F] (fluorine atom) | 124.7
C-O: CCOC(Oc1nccc(Cl)n1)c1[c]c(F)ccc1F + [OH] (hydroxyl radical) | 115.1
C-H: [CH2]COC(Oc1nccc(Cl)n1)c1c(F)ccc(F)c1O + [H] (hydrogen atom) | 102.8
C-H: C[CH]OC(Oc1nccc(Cl)n1)c1c(F)ccc(F)c1O + [H] (hydrogen atom) | 97.6
C-H: CCO[C](Oc1nccc(Cl)n1)c1c(F)ccc(F)c1O + [H] (hydrogen atom) | 91.5
C-H: CCOC(Oc1n[c]cc(Cl)n1)c1c(F)ccc(F)c1O + [H] (hydrogen atom) | 107.3
C-H: CCOC(Oc1nc[c]c(Cl)n1)c1c(F)ccc(F)c1O + [H] (hydrogen atom) | 117.4
C-H: CCOC(Oc1nccc(Cl)n1)c1c(F)[c]cc(F)c1O + [H] (hydrogen atom) | 116.5
C-H: CCOC(Oc1nccc(Cl)n1)c1c(F)c[c]c(F)c1O + [H] (hydrogen atom) | 115.5
O-H: CCOC(Oc1nccc(Cl)n1)c1c(F)ccc(F)c1[O] + [H] (hydrogen atom) | 91.0

### N#Cc1ccc(CC(S)CN)cc1

C-C: [C]#N + NCC(S)Cc1cc[c]cc1 | 134.4
C-C: N#Cc1cc[c]cc1 + [CH2]C(S)CN | 103.1
C-C: [CH2]c1ccc(C#N)cc1 + NC[CH]S | 70.8
C-S: N#Cc1ccc(C[CH]CN)cc1 + [SH] (sulfanyl radical) | 75.0
C-C: N#Cc1ccc(C[CH]S)cc1 + [CH2]N | 77.7
C-N: [CH2]C(S)Cc1ccc(C#N)cc1 + [NH2] (amino radical) | 86.6
C-H: N#Cc1[c]cc(CC(S)CN)cc1 + [H] (hydrogen atom) | 114.3
C-H: N#Cc1c[c]c(CC(S)CN)cc1 + [H] (hydrogen atom) | 113.1
C-H: N#Cc1ccc([CH]C(S)CN)cc1 + [H] (hydrogen atom) | 87.9
C-H: N#Cc1ccc(C[C](S)CN)cc1 + [H] (hydrogen atom) | 92.4
S-H: N#Cc1ccc(CC([S])CN)cc1 + [H] (hydrogen atom) | 87.6
C-H: N#Cc1ccc(CC(S)[CH]N)cc1 + [H] (hydrogen atom) | 91.2
N-H: N#Cc1ccc(CC(S)C[NH])cc1 + [H] (hydrogen atom) | 100.5